Calculated positions (bohr), a relaxed molecule. Atoms in the order of the SMILES, hydrogens last

N[C@@H](S)C(=O)NCc1ccc(C(F)(F)F)cc1

Bonds of each atom but hydrogen, with their lengths:
N1: C2 2.735, H18 1.907, H19 1.916
C2: N1 2.735, S3 3.454, C4 2.893, H20 2.060
S3: C2 3.454, H21 2.533
C4: C2 2.893, O5 2.308, N6 2.544
O5: C4 2.308
N6: C4 2.544, C7 2.742, H22 1.904
C7: N6 2.742, C8 2.848, H23 2.059, H24 2.055
C8: C7 2.848, C9 2.638, C17 2.631
C9: C8 2.638, C10 2.623, H25 2.044
C10: C9 2.623, C11 2.632, H26 2.040
C11: C10 2.632, C12 2.832, C16 2.623
C12: C11 2.832, F13 2.529, F14 2.527, F15 2.535
F13: C12 2.529
F14: C12 2.527
F15: C12 2.535
C16: C11 2.623, C17 2.627, H27 2.041
C17: C8 2.631, C16 2.627, H28 2.046

Angles: N1–C2–S3 112°, N1–C2–C4 112°, S3–C2–C4 110°, C2–C4–O5 122°, C2–C4–N6 114°, O5–C4–N6 124°, C4–N6–C7 122°, N6–C7–C8 113°, C7–C8–C9 120°, C7–C8–C17 121°, C9–C8–C17 119°, C8–C9–C10 120°, C9–C10–C11 120°, C10–C11–C12 120°, C10–C11–C16 120°, C12–C11–C16 120°, C11–C12–F13 112°, C11–C12–F14 112°, C11–C12–F15 112°, F13–C12–F14 107°, F13–C12–F15 107°, F14–C12–F15 107°, C11–C16–C17 119°, C8–C17–C16 121°

atom x y z
N1 -3.870 1.410 -6.361
C2 -5.090 -0.019 -4.373
S3 -7.723 -1.912 -5.563
C4 -3.237 -1.713 -2.936
O5 -3.974 -3.340 -1.474
N6 -0.786 -1.198 -3.381
C7 1.218 -2.465 -2.004
C8 1.952 -1.088 0.378
C9 0.352 -1.140 2.475
C10 0.987 0.164 4.660
C11 3.235 1.529 4.759
C12 3.972 2.851 7.153
F13 5.399 4.891 6.710
F14 1.957 3.614 8.473
F15 5.317 1.336 8.677
C16 4.844 1.592 2.688
C17 4.194 0.282 0.506
H18 -4.932 2.916 -6.853
H19 -3.667 0.321 -7.924
H20 -5.817 1.320 -2.986
H21 -7.661 -3.584 -3.661
H22 -0.430 0.316 -4.479
H23 2.847 -2.642 -3.251
H24 0.532 -4.349 -1.552
H25 -1.391 -2.202 2.374
H26 -0.254 0.124 6.279
H27 6.584 2.656 2.776
H28 5.448 0.329 -1.110